Computed forces (±0.00018 hartree/bohr), one bond to hydrogen stretched or pressed. Atoms in the order of the SMILES, hydrogens last

molecule                      bond    relaxed length (bohr)  length (bohr)  force on H, away from its neighbour (hartree/bohr)  energy above the relaxed shape (hartree)
C=C[C@@H](O/C=C\C(=C)C)P(C)C  C3–H16  2.075                  2.283          -0.0478                                             0.0055